# Conformers, calculated (isolated molecules, atoms numbered as in the SMILES, hydrogens last, from a machine-learned potential, ±0.1 kcal/mol)

## CCO[C@H]1N[C@H]2CCO[C@@H]2[C@H](CCc2ccc(F)nn2)N1

conformer: shape | energy above the lowest (kcal/mol)
- 1: C1-C2-O3-C4 176°; C2-O3-C4-N5 65°; C10-C11-C12-C13 -171°; C11-C12-C13-C14 -54°; C12-C13-C14-C15 -80° | 0.00
- 2: C1-C2-O3-C4 178°; C2-O3-C4-N5 164°; C10-C11-C12-C13 180°; C11-C12-C13-C14 -180°; C12-C13-C14-C15 92°; O3 on C4 equatorial; C7 on C6 equatorial; O9 on C10 equatorial; C12 on C11 axial | 0.58
- 3: C1-C2-O3-C4 179°; C2-O3-C4-N5 64°; C10-C11-C12-C13 -59°; C11-C12-C13-C14 -66°; C12-C13-C14-C15 -60° | 2.07

## CN(C)[C@H]1N[C@@H]1c1ccncc1

- 1: C1-N2-C4-N5 -154°; N5-C6-C7-C8 -14° | 0.00
- 2: C1-N2-C4-N5 77°; N5-C6-C7-C8 -123° | 3.25
- 3: C1-N2-C4-N5 -52°; N5-C6-C7-C8 168° | 3.35
- 4: C1-N2-C4-N5 -39°; N5-C6-C7-C8 -116° | 4.63

## C=C[C@H](OC(C)=O)C(F)(F)F

- 1: C1-C2-C3-O4 -118°; C2-C3-O4-C5 92°; C3-O4-C5-C6 -178°; C2-C3-C8-F9 -62° | 0.00
- 2: C1-C2-C3-O4 -4°; C2-C3-O4-C5 122°; C3-O4-C5-C6 179°; C2-C3-C8-F9 -60° | 0.33
- 3: C1-C2-C3-O4 -2°; C2-C3-O4-C5 115°; C3-O4-C5-C6 179°; C2-C3-C8-F9 -59° | 0.68
- 4: C1-C2-C3-O4 126°; C2-C3-O4-C5 130°; C3-O4-C5-C6 176°; C2-C3-C8-F9 -64° | 2.07
- 5: C1-C2-C3-O4 -12°; C2-C3-O4-C5 -70°; C3-O4-C5-C6 177°; C2-C3-C8-F9 158° | 6.27

## CCc1cc(Sc2nccc(N)n2)ccn1

- 1: C1-C2-C3-C4 -94°; C4-C5-S6-C7 67°; C5-S6-C7-N8 -178°; C10-C11-N12-H25 -166° | 0.00
- 2: C1-C2-C3-C4 -107°; C4-C5-S6-C7 -67°; C5-S6-C7-N8 179°; C10-C11-N12-H25 20° | 0.12
- 3: C1-C2-C3-C4 -104°; C4-C5-S6-C7 -87°; C5-S6-C7-N8 180°; C10-C11-N12-H25 21° | 0.19
- 4: C1-C2-C3-C4 -104°; C4-C5-S6-C7 86°; C5-S6-C7-N8 0°; C10-C11-N12-H25 167° | 0.23

## CC(=O)Nc1cscc1O

- 1: C1-C2-N4-C5 -177°; C2-N4-C5-C6 146°; C8-C9-O10-H17 -149°; hydrogen bond O10-H···O3 1.71 Å | 0.00
- 2: C1-C2-N4-C5 -179°; C2-N4-C5-C6 -1°; C8-C9-O10-H17 0° | 1.61
- 3: C1-C2-N4-C5 1°; C2-N4-C5-C6 -1°; C8-C9-O10-H17 -1° | 5.65

## C#C/C=C\C(=O)OCC(N)=O

- 1: C3-C4-C5-O6 -173°; C4-C5-O7-C8 179°; C5-O7-C8-C9 -175°; O7-C8-C9-N10 0°; C8-C9-N10-H17 -2° | 0.00
- 2: C3-C4-C5-O6 -3°; C4-C5-O7-C8 176°; C5-O7-C8-C9 87°; O7-C8-C9-N10 -59°; C8-C9-N10-H17 -10°; hydrogen bond N10-H···O6 2.06 Å | 1.09
- 3: C3-C4-C5-O6 -1°; C4-C5-O7-C8 -180°; C5-O7-C8-C9 175°; O7-C8-C9-N10 -2°; C8-C9-N10-H17 -179° | 1.21
- 4: C3-C4-C5-O6 177°; C4-C5-O7-C8 -175°; C5-O7-C8-C9 -88°; O7-C8-C9-N10 59°; C8-C9-N10-H17 10°; hydrogen bond N10-H···O6 2.07 Å | 1.71